**Calculated bond dissociation enthalpy by substituent (isolated molecules, 298.15 K, ±0.5 kcal/mol)**

{"substituent": "trifluoromethyl", "molecule": "CP(C)CC(=O)C(F)(F)F", "product": "CP(C)[CH]C(=O)C(F)(F)F + [H]", "bond_dissociation_enthalpy_kcal_per_mol": 86.5}
{"substituent": "H", "molecule": "CP(C)CC=O", "product": "CP(C)[CH]C=O + [H]", "bond_dissociation_enthalpy_kcal_per_mol": 87.5}
{"substituent": "2-oxopropyl", "molecule": "CC(=O)CC(=O)CP(C)C", "product": "CC(=O)CC(=O)[CH]P(C)C + [H]", "bond_dissociation_enthalpy_kcal_per_mol": 87.8}
{"substituent": "bromo", "molecule": "CP(C)CC(=O)Br", "product": "CP(C)[CH]C(=O)Br + [H]", "bond_dissociation_enthalpy_kcal_per_mol": 88.8}
{"substituent": "chloro", "molecule": "CP(C)CC(=O)Cl", "product": "CP(C)[CH]C(=O)Cl + [H]", "bond_dissociation_enthalpy_kcal_per_mol": 89.1}
{"substituent": "methyl", "molecule": "CC(=O)CP(C)C", "product": "CC(=O)[CH]P(C)C + [H]", "bond_dissociation_enthalpy_kcal_per_mol": 89.1}
{"substituent": "allyl", "molecule": "C=CCC(=O)CP(C)C", "product": "C=CCC(=O)[CH]P(C)C + [H]", "bond_dissociation_enthalpy_kcal_per_mol": 89.3}
{"substituent": "amino", "molecule": "CP(C)CC(N)=O", "product": "CP(C)[CH]C(N)=O + [H]", "bond_dissociation_enthalpy_kcal_per_mol": 93.2}

{"substituent": "tert-butyl", "molecule": "CC(C)(C)CC(O)CC(C)(C)C", "product": "CC(C)(C)C[CH]CC(C)(C)C + [OH]", "bond_dissociation_enthalpy_kcal_per_mol": 91.6}
{"substituent": "bromo", "molecule": "CC(C)(C)CC(O)CBr", "product": "CC(C)(C)C[CH]CBr + [OH]", "bond_dissociation_enthalpy_kcal_per_mol": 91.9}
{"substituent": "trifluoromethyl", "molecule": "CC(C)(C)CC(O)CC(F)(F)F", "product": "CC(C)(C)C[CH]CC(F)(F)F + [OH]", "bond_dissociation_enthalpy_kcal_per_mol": 93.4}
{"substituent": "ethyl", "molecule": "CCCC(O)CC(C)(C)C", "product": "CCC[CH]CC(C)(C)C + [OH]", "bond_dissociation_enthalpy_kcal_per_mol": 93.5}
{"substituent": "H", "molecule": "CC(O)CC(C)(C)C", "product": "C[CH]CC(C)(C)C + [OH]", "bond_dissociation_enthalpy_kcal_per_mol": 93.7}
{"substituent": "acetoxy", "molecule": "CC(=O)OCC(O)CC(C)(C)C", "product": "CC(=O)OC[CH]CC(C)(C)C + [OH]", "bond_dissociation_enthalpy_kcal_per_mol": 94.3}
{"substituent": "nitro", "molecule": "CC(C)(C)CC(O)C[N+](=O)[O-]", "product": "CC(C)(C)C[CH]C[N+](=O)[O-] + [OH]", "bond_dissociation_enthalpy_kcal_per_mol": 94.3}
{"substituent": "methylthio", "molecule": "CSCC(O)CC(C)(C)C", "product": "CSC[CH]CC(C)(C)C + [OH]", "bond_dissociation_enthalpy_kcal_per_mol": 94.5}
{"substituent": "cyclopropyl", "molecule": "CC(C)(C)CC(O)CC1CC1", "product": "CC(C)(C)C[CH]CC1CC1 + [OH]", "bond_dissociation_enthalpy_kcal_per_mol": 94.6}
{"substituent": "phenyl", "molecule": "CC(C)(C)CC(O)Cc1ccccc1", "product": "CC(C)(C)C[CH]Cc1ccccc1 + [OH]", "bond_dissociation_enthalpy_kcal_per_mol": 95.1}
{"substituent": "fluoro", "molecule": "CC(C)(C)CC(O)CF", "product": "CC(C)(C)C[CH]CF + [OH]", "bond_dissociation_enthalpy_kcal_per_mol": 95.2}
{"substituent": "hydroxymethyl", "molecule": "CC(C)(C)CC(O)CCO", "product": "CC(C)(C)C[CH]CCO + [OH]", "bond_dissociation_enthalpy_kcal_per_mol": 95.3}
{"substituent": "cyano", "molecule": "CC(C)(C)CC(O)CC#N", "product": "CC(C)(C)C[CH]CC#N + [OH]", "bond_dissociation_enthalpy_kcal_per_mol": 95.6}
{"substituent": "hydroxy", "molecule": "CC(C)(C)CC(O)CO", "product": "CC(C)(C)C[CH]CO + [OH]", "bond_dissociation_enthalpy_kcal_per_mol": 95.7}
{"substituent": "ethynyl", "molecule": "C#CCC(O)CC(C)(C)C", "product": "C#CC[CH]CC(C)(C)C + [OH]", "bond_dissociation_enthalpy_kcal_per_mol": 96.2}
{"substituent": "methoxy", "molecule": "COCC(O)CC(C)(C)C", "product": "COC[CH]CC(C)(C)C + [OH]", "bond_dissociation_enthalpy_kcal_per_mol": 96.3}
{"substituent": "methoxycarbonyl", "molecule": "COC(=O)CC(O)CC(C)(C)C", "product": "COC(=O)C[CH]CC(C)(C)C + [OH]", "bond_dissociation_enthalpy_kcal_per_mol": 96.5}
{"substituent": "dimethylamino", "molecule": "CN(C)CC(O)CC(C)(C)C", "product": "CN(C)C[CH]CC(C)(C)C + [OH]", "bond_dissociation_enthalpy_kcal_per_mol": 96.5}
{"substituent": "carbamoyl", "molecule": "CC(C)(C)CC(O)CC(N)=O", "product": "CC(C)(C)C[CH]CC(N)=O + [OH]", "bond_dissociation_enthalpy_kcal_per_mol": 96.7}
{"substituent": "amino", "molecule": "CC(C)(C)CC(O)CN", "product": "CC(C)(C)C[CH]CN + [OH]", "bond_dissociation_enthalpy_kcal_per_mol": 97.3}